A distorted molecule: computed positions (Å) and forces (eV/Å, ±0.009); atoms in the order of the SMILES, hydrogens last

C=C[C@H](OC/C=C/COC)OC(F)(F)F

Energy above the relaxed shape: 0.440 eV

atom x y z Fx Fy Fz
C1 -3.189 -1.944 1.219 -1.193 -3.295 1.057
C2 -3.275 -0.778 0.680 1.515 2.607 -0.876
C3 -2.109 -0.147 -0.064 -0.623 -0.395 0.376
O4 -1.806 1.084 0.500 -0.416 -0.775 0.135
C5 -0.559 1.589 0.093 1.314 0.668 -1.085
C6 0.671 0.890 0.646 -2.007 -0.064 0.968
C7 1.538 0.208 -0.083 0.881 0.597 1.195
C8 2.727 -0.471 0.530 -0.496 -0.608 -0.646
O9 3.953 -0.020 0.010 0.296 1.171 0.657
C10 4.286 1.285 0.557 -1.046 -1.023 0.763
O11 -2.544 0.066 -1.435 0.548 0.043 -0.471
C12 -2.029 -0.776 -2.358 1.458 0.665 1.690
F13 -2.508 -0.474 -3.509 -0.473 0.246 -1.296
F14 -0.641 -0.694 -2.435 -1.273 0.048 0.084
F15 -2.288 -2.034 -2.068 -0.104 -0.753 -0.046
H16 -4.069 -2.393 1.723 0.692 0.487 -0.168
H17 -2.384 -2.651 1.069 0.312 0.296 0.000
H18 -4.106 -0.134 0.849 -0.565 0.348 -0.093
H19 -1.233 -0.803 -0.080 -0.111 0.036 0.019
H20 -0.496 1.612 -1.007 -0.070 -0.154 0.216
H21 -0.540 2.633 0.394 -0.151 0.047 0.244
H22 0.673 0.841 1.746 0.355 0.060 -0.442
H23 1.492 0.269 -1.132 -0.073 -0.197 -1.237
H24 2.684 -0.401 1.618 0.090 0.074 0.099
H25 2.652 -1.518 0.245 0.231 -0.225 0.135
H26 4.306 1.230 1.688 0.019 0.062 -1.139
H27 5.259 1.516 0.184 0.482 0.275 -0.211
H28 3.533 2.035 0.258 0.407 -0.239 0.071

Bond to hydrogen, length, relaxed length, force on H away from its neighbour:
C1–H16 1.109 1.079 -0.823
C1–H17 1.082 1.080 0.039
C2–H18 1.065 1.082 0.637
C3–H19 1.095 1.093 -0.111
C5–H20 1.102 1.091 -0.223
C5–H21 1.087 1.087 0.110
C6–H22 1.101 1.086 -0.444
C7–H23 1.052 1.086 1.225
C8–H24 1.091 1.097 0.100
C8–H25 1.088 1.089 0.165
C10–H26 1.133 1.095 -1.140
C10–H27 1.067 1.085 0.573
C10–H28 1.104 1.092 -0.459